Conformers, computed (gas phase, atoms numbered as in the SMILES, hydrogens last, machine-learned potential, ±0.1 kcal/mol)

**O=C(Cc1ccc(Cl)cc1)CC(F)(F)F**

conformer: shape | relative energy (kcal/mol)
1: O1-C2-C3-C4 111°; C2-C3-C4-C5 -69°; O1-C2-C11-C12 117°; C2-C11-C12-F13 -169° | 0.00
2: O1-C2-C3-C4 102°; C2-C3-C4-C5 -60°; O1-C2-C11-C12 -9°; C2-C11-C12-F13 63° | 0.88
3: O1-C2-C3-C4 -79°; C2-C3-C4-C5 -124°; O1-C2-C11-C12 126°; C2-C11-C12-F13 68° | 1.35

**C=C[C@H]1CC[C@@H](O)S[C@@]1(F)CNc1cc(C)c(NC(C)=O)s1**

1: C1-C2-C3-C4 106°; C5-C6-O7-H32 -173°; S8-C9-C11-N12 160°; C9-C11-N12-C13 63°; C11-N12-C13-C14 32°; C2 on C3 axial; O7 on C6 equatorial; F10 on C9 axial; C11 on C9 equatorial | 0.00
2: C1-C2-C3-C4 106°; C5-C6-O7-H32 -175°; S8-C9-C11-N12 62°; C9-C11-N12-C13 -74°; C11-N12-C13-C14 -45°; C2 on C3 axial; O7 on C6 equatorial; F10 on C9 axial; C11 on C9 equatorial | 0.69
3: C1-C2-C3-C4 -4°; C5-C6-O7-H32 176°; S8-C9-C11-N12 -51°; C9-C11-N12-C13 176°; C11-N12-C13-C14 -164°; C2 on C3 equatorial; O7 on C6 axial; F10 on C9 equatorial; C11 on C9 axial | 1.03
4: C1-C2-C3-C4 128°; C5-C6-O7-H32 136°; S8-C9-C11-N12 -13°; C9-C11-N12-C13 -77°; C11-N12-C13-C14 6°; C2 on C3 equatorial; O7 on C6 axial; F10 on C9 equatorial; C11 on C9 axial | 1.53
5: C1-C2-C3-C4 119°; C5-C6-O7-H32 -173°; S8-C9-C11-N12 44°; C9-C11-N12-C13 -172°; C11-N12-C13-C14 -160°; C2 on C3 axial; O7 on C6 equatorial; F10 on C9 axial; C11 on C9 equatorial | 1.77

**COc1c(C(C)(C)C)ccc(NC(C)=O)c1C(C)=O**

1: C1-O2-C3-C4 111°; C3-C4-C5-C6 59°; C10-C11-N12-C13 12°; C11-N12-C13-C14 -177°; C11-C16-C17-C18 140°; hydrogen bond N12-H···O19 1.85 Å | 0.00
2: C1-O2-C3-C4 -111°; C3-C4-C5-C6 -178°; C10-C11-N12-C13 -14°; C11-N12-C13-C14 -178°; C11-C16-C17-C18 -140°; hydrogen bond N12-H···O19 1.86 Å | 0.02
3: C1-O2-C3-C4 -111°; C3-C4-C5-C6 -178°; C10-C11-N12-C13 -10°; C11-N12-C13-C14 177°; C11-C16-C17-C18 -141°; hydrogen bond N12-H···O19 1.85 Å | 0.04
4: C1-O2-C3-C4 -98°; C3-C4-C5-C6 111°; C10-C11-N12-C13 -16°; C11-N12-C13-C14 -178°; C11-C16-C17-C18 -144°; hydrogen bond N12-H···O19 1.84 Å | 2.52
5: C1-O2-C3-C4 -111°; C3-C4-C5-C6 -178°; C10-C11-N12-C13 -41°; C11-N12-C13-C14 -3°; C11-C16-C17-C18 -134°; hydrogen bond N12-H···O19 2.04 Å | 4.53

**C#CCC(=O)OC(=O)CCOC**

1: C2-C3-C4-O5 145°; C3-C4-O6-C7 -46°; C4-O6-C7-O8 -18°; O6-C7-C9-C10 -165°; C7-C9-C10-O11 74° | 0.00
2: C2-C3-C4-O5 -143°; C3-C4-O6-C7 45°; C4-O6-C7-O8 18°; O6-C7-C9-C10 -176°; C7-C9-C10-O11 180° | 0.05
3: C2-C3-C4-O5 19°; C3-C4-O6-C7 -39°; C4-O6-C7-O8 -22°; O6-C7-C9-C10 -53°; C7-C9-C10-O11 -52° | 0.60
4: C2-C3-C4-O5 19°; C3-C4-O6-C7 -45°; C4-O6-C7-O8 -16°; O6-C7-C9-C10 -121°; C7-C9-C10-O11 58° | 1.01
5: C2-C3-C4-O5 -143°; C3-C4-O6-C7 46°; C4-O6-C7-O8 16°; O6-C7-C9-C10 -54°; C7-C9-C10-O11 -178° | 1.11

**O=[N+]([O-])[C@H]1CCC[C@H]2SCCC[C@H]21**

1: O1-N2-C4-C5 165°; N2 on C4 equatorial; S9 on C8 equatorial; C12 on C13 axial; C7 on C8 axial; C4 on C13 equatorial | 0.00
2: O1-N2-C4-C5 165° | 4.76

**O=[N+]([O-])[C@H]1CCC[C@@H]2SCCC[C@H]12**

1: O1-N2-C4-C5 120°; N2 on C4 equatorial; S9 on C8 axial; C12 on C13 equatorial; C7 on C8 equatorial; C4 on C13 axial | 0.00
2: O1-N2-C4-C5 -174°; N2 on C4 axial; S9 on C8 equatorial; C12 on C13 axial; C7 on C8 axial; C4 on C13 equatorial | 2.78
3: O1-N2-C4-C5 129° | 5.49
4: O1-N2-C4-C5 115° | 6.98